Isomers, calculated (gas phase, 298.15 K)

C13H23NO2S (±0.3 kcal/mol):

isomer: enthalpy above the lowest of these (kcal/mol)
- CC(=O)N[C@@]12C[C@@H](C)CCS[C@@H]1[C@H](C)C[C@H]2O: 5.1
- CC(=O)N[C@@]12C[C@@H](C)CCS[C@@H]1[C@H](C)C[C@@H]2O: 4.9
- CC(=O)N[C@@]12C[C@@H](C)CCS[C@H]1[C@H](C)C[C@H]2O: 1.7
- CC(=O)N[C@@]12C[C@@H](C)CCS[C@H]1[C@H](C)C[C@@H]2O: 0.0

C7H10N2O3S2 (±0.2 kcal/mol):

- Cc1c(CS(C)(=O)=O)nsc1/C=N/O: 1.0
- Cc1c(CS(C)(=O)=O)nsc1/C=N\O: 0.0

C13H18ClP (±0.2 kcal/mol):

- CP(C)[C@@H]1CC[C@@H](c2ccc(Cl)cc2)C1: 0.0
- CP(C)[C@@H]1CC[C@H](c2ccc(Cl)cc2)C1: 0.0

C16H21NO (±0.3 kcal/mol):

- CO[C@@H]1CCCCC[C@H](C#Cc2ccccn2)C1: 0.7
- CO[C@@H]1CCCCC[C@@H](C#Cc2ccccn2)C1: 0.0

C19H25BrN2O2 (±0.3 kcal/mol):

- NC(=O)[C@@H]1[C@H](Br)c2ccccc2[C@@H]1O[C@@H]1CCC[C@@H]2NCC[C@@H]2C1: 2.0
- NC(=O)[C@@H]1[C@H](Br)c2ccccc2[C@@H]1O[C@@H]1CCC[C@H]2NCC[C@H]2C1: 1.9
- NC(=O)[C@@H]1[C@H](Br)c2ccccc2[C@@H]1O[C@@H]1CCC[C@@H]2NCC[C@H]2C1: 1.3
- NC(=O)[C@@H]1[C@@H](Br)c2ccccc2[C@@H]1O[C@H]1CCC[C@@H]2NCC[C@H]2C1: 0.0

C7H4N2O (±0.5 kcal/mol):

- N#Cc1cnccc1C=O: 2.7
- N#Cc1ccc(C=O)cn1: 2.2
- N#Cc1cccc(C=O)n1: 0.8
- N#Cc1ccc(C=O)nc1: 0.0

C7H15NOS (±0.2 kcal/mol):

- CS[C@@H]1CO[C@H](N(C)C)C1: 0.2
- CS[C@@H]1CO[C@@H](N(C)C)C1: 0.0

C12H17NO2 (±0.7 kcal/mol):

- CC(=O)NCOc1cccc(C(C)C)c1: 7.2
- CC(C)CNC(=O)c1cccc(CO)c1: 6.6
- CCCOC(=O)NCCc1ccccc1: 0.0